**Computed electron affinities of radicals (isolated molecules, 298.15 K, from a machine-learned potential, ±3 kJ/mol)**

radical                           anion                              electron affinity (kJ/mol)
[O]C(=O)N(Br)C(F)(F)F             O=C([O-])N(Br)C(F)(F)F             428
COC(=O)[CH]NS(=O)(=O)c1cccc(O)c1  COC(=O)[CH-]NS(=O)(=O)c1cccc(O)c1  223
COC(=O)C[N]S(=O)(=O)c1cccc(O)c1   COC(=O)C[N-]S(=O)(=O)c1cccc(O)c1   337
COC(=O)CNS(=O)(=O)c1cccc([O])c1   COC(=O)CNS(=O)(=O)c1cccc([O-])c1   295